Conformers, computed (gas phase, atoms numbered as in the SMILES, hydrogens last, from a machine-learned potential, ±0.004 eV)

CN(C)[C@H]1SCC[C@H]2[C@@H]1CCS[C@]2(/C=N\c1ccccc1)B(O)O

conformer	shape	relative energy (eV)
1	C1-N2-C4-S5 -52°; S12-C13-C14-N15 -84°; C14-N15-C16-C17 -102°; S12-C13-B22-O23 -174°; C13-B22-O23-H48 -179°	0.000
2	C1-N2-C4-S5 69°; S12-C13-C14-N15 -123°; C14-N15-C16-C17 -67°; S12-C13-B22-O23 -113°; C13-B22-O23-H48 172°	0.034
3	C1-N2-C4-S5 67°; S12-C13-C14-N15 -156°; C14-N15-C16-C17 -109°; S12-C13-B22-O23 -106°; C13-B22-O23-H48 173°	0.057

C#CC[C@H](CP(C)C)c1cc2nnc(C)cc2c(/C=N/O)c1Cl

conformer	shape	relative energy (eV)
1	C2-C3-C4-C5 -66°; C3-C4-C5-P6 -69°; C4-C5-P6-C7 -94°; C3-C4-C9-C10 25°; C17-C18-C19-N20 -31°	0.000
2	C2-C3-C4-C5 -65°; C3-C4-C5-P6 173°; C4-C5-P6-C7 -79°; C3-C4-C9-C10 55°; C17-C18-C19-N20 -36°	0.023
3	C2-C3-C4-C5 61°; C3-C4-C5-P6 64°; C4-C5-P6-C7 -101°; C3-C4-C9-C10 99°; C17-C18-C19-N20 32°	0.038
4	C2-C3-C4-C5 -171°; C3-C4-C5-P6 -168°; C4-C5-P6-C7 -67°; C3-C4-C9-C10 -108°; C17-C18-C19-N20 35°	0.072
5	C2-C3-C4-C5 179°; C3-C4-C5-P6 170°; C4-C5-P6-C7 -173°; C3-C4-C9-C10 -117°; C17-C18-C19-N20 34°	0.096

C#CC[C@H](CP(C)C)c1cc2nnc(C)cc2c(/C=N\O)c1Cl

conformer	shape	relative energy (eV)
1	C2-C3-C4-C5 62°; C3-C4-C5-P6 69°; C4-C5-P6-C7 79°; C3-C4-C9-C10 97°; C17-C18-C19-N20 -62°	0.000
2	C2-C3-C4-C5 -178°; C3-C4-C5-P6 67°; C4-C5-P6-C7 77°; C3-C4-C9-C10 26°; C17-C18-C19-N20 62°	0.016
3	C2-C3-C4-C5 -62°; C3-C4-C5-P6 169°; C4-C5-P6-C7 84°; C3-C4-C9-C10 63°; C17-C18-C19-N20 63°	0.032
4	C2-C3-C4-C5 -63°; C3-C4-C5-P6 172°; C4-C5-P6-C7 89°; C3-C4-C9-C10 -117°; C17-C18-C19-N20 -63°	0.062
5	C2-C3-C4-C5 180°; C3-C4-C5-P6 61°; C4-C5-P6-C7 161°; C3-C4-C9-C10 28°; C17-C18-C19-N20 -62°	0.070

COC(=O)CC(=O)CCN

conformer	shape	relative energy (eV)
1	C1-O2-C3-O4 0°; O2-C3-C5-C6 -174°; C3-C5-C6-O7 109°; C5-C6-C8-C9 -178°; C6-C8-C9-N10 67°	0.000
2	C1-O2-C3-O4 -4°; O2-C3-C5-C6 -86°; C3-C5-C6-O7 5°; C5-C6-C8-C9 -174°; C6-C8-C9-N10 65°	0.007
3	C1-O2-C3-O4 1°; O2-C3-C5-C6 66°; C3-C5-C6-O7 -125°; C5-C6-C8-C9 -176°; C6-C8-C9-N10 67°	0.021
4	C1-O2-C3-O4 0°; O2-C3-C5-C6 -167°; C3-C5-C6-O7 122°; C5-C6-C8-C9 -38°; C6-C8-C9-N10 -54°	0.027
5	C1-O2-C3-O4 0°; O2-C3-C5-C6 177°; C3-C5-C6-O7 -111°; C5-C6-C8-C9 175°; C6-C8-C9-N10 69°	0.042

COC/C=C/CCN

conformer	shape	relative energy (eV)
1	C1-O2-C3-C4 68°; O2-C3-C4-C5 -125°; C4-C5-C6-C7 -115°; C5-C6-C7-N8 66°; C6-C7-N8-H20 -178°	0.000
2	C1-O2-C3-C4 -71°; O2-C3-C4-C5 119°; C4-C5-C6-C7 -112°; C5-C6-C7-N8 64°; C6-C7-N8-H20 -54°	0.003
3	C1-O2-C3-C4 -179°; O2-C3-C4-C5 4°; C4-C5-C6-C7 115°; C5-C6-C7-N8 -63°; C6-C7-N8-H20 -62°	0.008
4	C1-O2-C3-C4 177°; O2-C3-C4-C5 121°; C4-C5-C6-C7 -112°; C5-C6-C7-N8 64°; C6-C7-N8-H20 -54°	0.014
5	C1-O2-C3-C4 179°; O2-C3-C4-C5 0°; C4-C5-C6-C7 -116°; C5-C6-C7-N8 -178°; C6-C7-N8-H20 59°	0.038

COC/C=C\CCN

conformer	shape	relative energy (eV)
1	C1-O2-C3-C4 175°; O2-C3-C4-C5 -111°; C4-C5-C6-C7 91°; C5-C6-C7-N8 -72°; C6-C7-N8-H20 62°	0.000
2	C1-O2-C3-C4 -177°; O2-C3-C4-C5 -129°; C4-C5-C6-C7 -99°; C5-C6-C7-N8 64°; C6-C7-N8-H20 177°	0.040
3	C1-O2-C3-C4 -71°; O2-C3-C4-C5 132°; C4-C5-C6-C7 -121°; C5-C6-C7-N8 64°; C6-C7-N8-H20 -54°	0.057
4	C1-O2-C3-C4 -72°; O2-C3-C4-C5 121°; C4-C5-C6-C7 -116°; C5-C6-C7-N8 -174°; C6-C7-N8-H20 178°	0.081
5	C1-O2-C3-C4 72°; O2-C3-C4-C5 -117°; C4-C5-C6-C7 -108°; C5-C6-C7-N8 -177°; C6-C7-N8-H20 67°	0.082